# Bond lengths and angles, calculated (gas phase, atoms numbered as in the SMILES, hydrogens last)

## C=C(/C=C/C(=O)O)Cc1ccccc1

bond: length (Å)
- C1=C2: 1.341
- C2-C3: 1.458
- C3=C4: 1.341
- C4-C5: 1.473
- C5=O6: 1.206
- C5-O7: 1.352
- C2-C8: 1.511
- C8-C9: 1.502
- C9:C10: 1.394
- C10:C11: 1.391
- C11:C12: 1.391
- C12:C13: 1.391
- C13:C14: 1.391
- C14:C9: 1.394

angle: value (degrees)
- C1-C2-C3: 118.9
- C1-C2-C8: 123.3
- C3-C2-C8: 117.7
- C2-C3-C4: 125.2
- C3-C4-C5: 120.0
- C4-C5-O6: 126.3
- C4-C5-O7: 111.3
- O6-C5-O7: 122.4
- C2-C8-C9: 114.7
- C8-C9-C10: 120.6
- C8-C9-C14: 120.7
- C10-C9-C14: 118.7
- C9-C10-C11: 120.7
- C10-C11-C12: 120.1

## C=C(/C=C\C(=O)O)c1ccc(F)cc1

bond: length (Å)
- C1=C2: 1.343
- C2-C3: 1.472
- C3=C4: 1.341
- C4-C5: 1.478
- C5=O6: 1.204
- C5-O7: 1.352
- C2-C8: 1.481
- C8:C9: 1.395
- C9:C10: 1.388
- C10:C11: 1.383
- C11-F12: 1.344
- C11:C13: 1.382
- C13:C14: 1.390
- C14:C8: 1.396

angle: value (degrees)
- C1-C2-C3: 118.3
- C1-C2-C8: 120.9
- C3-C2-C8: 120.7
- C2-C3-C4: 128.7
- C3-C4-C5: 125.4
- C4-C5-O6: 126.4
- C4-C5-O7: 110.9
- O6-C5-O7: 122.6
- C2-C8-C9: 120.7
- C2-C8-C14: 120.5
- C9-C8-C14: 118.8
- C8-C9-C10: 121.0
- C9-C10-C11: 118.5
- C10-C11-F12: 118.9